Computed isomers of C11H13N3 (gas phase, 298.15 K, ±0.6 kcal/mol)

isomer: enthalpy above the lowest of these (kcal/mol)
C=Cc1nc2ccc(N(C)C)cc2[nH]1: 17.2
CN(C)c1ccc2ccc(N)nc2c1: 0.0
CN(C)c1cc(-c2ccccc2)[nH]n1: 21.6
CN(C)c1cc(-c2ccccc2)n[nH]1: 23.3
CC(C)(C)c1ccc2nncnc2c1: 23.4
CN(C)/C(=C\N)c1cccc(C#N)c1: 28.6